Conformers of CS[C@H]1C=C[C@H](CF)C=C1, calculated (isolated molecules, atoms numbered as in the SMILES, hydrogens last, ±0.4 kJ/mol)

conformer: shape | energy above the lowest (kJ/mol)
- 1: C1-S2-C3-C4 -63°; C5-C6-C7-F8 62° | 0.0
- 2: C1-S2-C3-C4 -63°; C5-C6-C7-F8 -63° | 3.9
- 3: C1-S2-C3-C4 159°; C5-C6-C7-F8 62° | 11.1
- 4: C1-S2-C3-C4 158°; C5-C6-C7-F8 -63° | 14.5